# Tautomers, calculated (isolated molecules, 298.15 K, machine-learned potential, ±3 kJ/mol)

tautomer A: tautomer B; ΔH (A to B) (kJ/mol); ΔG (A to B) (kJ/mol); B at equilibrium (%)
- C#CC(C(=O)O)C(=O)O: C#CC(C(=O)O)=C(O)O; -11; -7; 95
- CC(=O)OC(O)CC(=O)Cc1ccncc1: C=C(O)OC(O)CC(O)=Cc1ccncc1; 142; 145; <1
- CC(=O)OC(O)CC(=O)Cc1ccncc1: CC(=O)OC(O)C=C(O)Cc1ccncc1; 38; 39; <1
- CC(=O)OC(O)CC(=O)Cc1ccncc1: C=C(O)OC(O)CC(=O)C=C1C=CNC=C1; 145; 151; <1
- CC(=O)OC(O)CC(=O)Cc1ccncc1: C=C(O)OC(O)C=C(O)C=C1C=CNC=C1; 215; 216; <1
- O=C(OCNC(=O)C1OCCCO1)c1ccccc1: O=C(OCN=C(O)C1OCCCO1)c1ccccc1; 64; 63; <1
- O=C(OCNC(=O)C1OCCCO1)c1ccccc1: O=C(OCNC(O)=C1OCCCO1)c1ccccc1; 102; 103; <1